Acidities of NC(=O)CNS(=O)(=O)c1cccc(Br)c1 (computed, gas phase, 298.15 K, from a machine-learned potential, ±0.6 kcal/mol)

ion formed: atom | deprotonation enthalpy (kcal/mol)
NC(=O)C[N-]S(=O)(=O)c1cccc(Br)c1: N | 328.6
[NH-]C(=O)CNS(=O)(=O)c1cccc(Br)c1: N | 339.3
NC(=O)[CH-]NS(=O)(=O)c1cccc(Br)c1: C | 351.2